Enthalpies of isomers (calculated, gas phase, 298.15 K)

**C5H11BrN2O3S (±0.5 kcal/mol)**

| isomer | ΔH relative to the lowest isomer listed (kcal/mol) |
| --- | --- |
| CO[C@@H]1[C@@H](N)[C@H](Br)[C@H]1S(N)(=O)=O | 0.0 |
| CS(=O)(=O)[C@@]1(NO)CNC[C@@H]1Br | 21.5 |

**C6H14O4S (±0.5 kcal/mol)**

| isomer | ΔH relative to the lowest isomer listed (kcal/mol) |
| --- | --- |
| CC(C)C[C@@H](C)OS(=O)(=O)O | 0.0 |
| CC(C)(C)CCOS(=O)(=O)O | 2.9 |
| CCC[C@@H](O)COS(C)(=O)=O | 11.5 |
| CCC[C@@H](O)[C@H](O)S(C)(=O)=O | 12.0 |
| CC[C@@](O)(CS(C)(=O)=O)OC | 13.9 |
| CCC[C@@](O)(OC)S(C)(=O)=O | 19.8 |
| C[S@@](=O)C[C@H](O)[C@H](O)CCO | 25.5 |
| C[S@@](=O)[C@H](O)[C@@H](O)CCCO | 27.6 |
| CCC(OC)(OC)S(C)(=O)=O | 34.8 |
| COC[C@@H](O)[C@@H](O)C[S@](C)=O | 36.1 |
| COC(CO)(C[S@@](C)=O)OC | 42.6 |
| COCC[C@@](O)(OC)[S@](C)=O | 43.2 |

**C11H16O (±0.2 kcal/mol)**

| isomer | ΔH relative to the lowest isomer listed (kcal/mol) |
| --- | --- |
| CC#CCC(=O)/C=C/C(C)(C)C | 0.0 |
| CC#CCC(=O)/C=C\C(C)(C)C | 5.5 |

**C14H27BO2 (±0.7 kcal/mol)**

| isomer | ΔH relative to the lowest isomer listed (kcal/mol) |
| --- | --- |
| CC(C)(C)[C@@H]1CCC[C@@H]2CC[C@H](B(O)O)C[C@@H]21 | 0.0 |
| CC(C)[C@@H]1CC[C@@H]2CCCCC[C@H](B(O)O)[C@H]21 | 11.2 |

**C15H21N3O (±0.3 kcal/mol)**

| isomer | ΔH relative to the lowest isomer listed (kcal/mol) |
| --- | --- |
| CC(=O)N[C@@]1(/C=N/c2ccccc2)CCCCNC1 | 0.0 |
| CC(=O)N[C@@]1(/C=N\c2ccccc2)CCCCNC1 | 6.2 |

**C9H19FSi (±0.2 kcal/mol)**

| isomer | ΔH relative to the lowest isomer listed (kcal/mol) |
| --- | --- |
| C[Si](C)(C)[C@H]1CC[C@H](F)CC1 | 0.0 |
| C[Si](C)(C)[C@H]1CC[C@@H](F)CC1 | 0.2 |